Computed bonds broken and formed (isolated molecules, 298.15 K, bond dissociation enthalpies in kJ/mol, from a machine-learned potential, ±2 kJ/mol)

CC(=O)C1CCCC(C(C)C)C1 + CCl (chloromethane) → CC(=O)C1CCCC(C(C)(C)C)C1 + Cl (hydrogen chloride): ΔH -36 kJ/mol
  broken: C-H in CC(=O)C1CCCC(C(C)C)C1 403, C-Cl in CCl (chloromethane) 350
  formed: C-C in CC(=O)C1CCCC(C(C)(C)C)C1 358, H-Cl in Cl (hydrogen chloride) 431